# Proton affinities (calculated, isolated molecules, 298.15 K, machine-learned potential, ±2 kJ/mol)

## C=C(CN)c1n[nH]c(F)n1

ion formed: atom, proton affinity (kJ/mol)
- C=C(C[NH3+])c1n[nH]c(F)n1: N, 951
- C=C(CN)c1n[nH]c(F)[nH+]1: N, 919
- C=C(CN)c1nc(F)[nH][nH+]1: N, 907

## C=C(Cl)N(c1c(O)cc(SC)nc1N)C(C)(C)CC(N)=O

- C=C(Cl)N(c1c(O)cc(SC)[nH+]c1N)C(C)(C)CC(N)=O: N, 1016
- C=C(Cl)N(c1c(O)cc(SC)nc1[NH3+])C(C)(C)CC(N)=O: N, 970
- C=C(Cl)[NH+](c1c(O)cc(SC)nc1N)C(C)(C)CC(N)=O: N, 942
- C=C(Cl)N(c1c(O)cc([SH+]C)nc1N)C(C)(C)CC(N)=O: S, 891

## C=C(Cl)c1nnnn1C

- C=C(Cl)c1[nH+]nnn1C: N, 883
- C=C(Cl)c1n[nH+]nn1C: N, 875
- C=C(Cl)c1nn[nH+]n1C: N, 817

## C=C(F)ON=C(CO)c1ncn[nH]1

- C=C(F)ON=C(CO)c1[nH]nc[nH+]1: N, 901
- C=C(F)ON=C(CO)c1nc[nH+][nH]1: N, 850
- C=C(F)O[NH+]=C(CO)c1ncn[nH]1: N, 839

## C=C(N)C1CCCCN1

- C=C(N)C1CCCC[NH2+]1: N, 972
- C=C([NH3+])C1CCCCN1: N, 924

## C=C(N)CC(C)c1ccccc1

- C=C([NH3+])CC(C)c1ccccc1: N, 923

## C=C(N)c1cc(C(C)[N+](=O)[O-])cc(Cl)c1OC

- C=C([NH3+])c1cc(C(C)[N+](=O)[O-])cc(Cl)c1OC: N, 905

## C=C(N)c1ccc(OC)c(N(C)C)c1

- C=C(N)c1ccc(OC)c([NH+](C)C)c1: N, 983
- C=C([NH3+])c1ccc(OC)c(N(C)C)c1: N, 906

## C=C(NC(C)=O)OC(=O)c1ncsc1C(N)=O

- C=C(NC(C)=O)OC(=O)c1[nH+]csc1C(N)=O: N, 949
- C=C(NC(C)=O)OC(=O)c1ncsc1C(N)=[OH+]: O, 935
- C=C(NC(C)=[OH+])OC(=O)c1ncsc1C(N)=O: O, 923

## C=C(NC(C)=O)n1cnnn1

- C=C(NC(C)=O)n1c[nH+]nn1: N, 885
- C=C(NC(C)=O)n1cn[nH+]n1: N, 874